Computed geometry and vibrations (isolated molecules, Å, at the energy minimum)

C1CC[C@@]23CCO[C@H]2SC[C@@H]3CSC1, C11H18OS2:

Frequencies (harmonic, cm-1): 93, 119, 130, 171, 182, 203, 219, 238, 267, 288, 308, 349, 361, 392, 446, 480, 516, 552, 596, 631, 668, 716, 721, 782, 793, 811, 830, 858, 888, 902, 930, 936, 947, 980, 986, 1005, 1036, 1043, 1083, 1113, 1120, 1139, 1142, 1159, 1164, 1194, 1222, 1227, 1240, 1255, 1267, 1276, 1280, 1301, 1319, 1326, 1343, 1357, 1372, 1380, 1391, 1398, 1399, 1410, 1462, 1479, 1483, 1485, 1488, 1499, 1510, 1528, 2920, 3021, 3027, 3033, 3040, 3041, 3042, 3055, 3063, 3077, 3080, 3080, 3088, 3093, 3110, 3112, 3129, 3148
Zero-point energy: 731.8 kJ/mol
Entropy at 298.15 K (vibrations below 60 cm^-1 counted as 60): 459.2 J/(mol K)
Rotational constants (GHz): 0.844, 0.453, 0.416

32
C11H18OS2
C -1.689 1.071 0.881
H 1.694 -0.246 -2.122
S 1.093 1.940 -1.527
C 0.724 0.253 -2.083
H -0.537 -0.115 2.246
H -1.423 -1.908 -2.402
H -1.177 0.054 -1.197
C -0.879 2.332 0.542
H -1.296 2.247 -1.601
H -1.686 -1.022 1.295
H 1.495 -0.871 3.000
H 0.330 0.285 -3.100
S -0.888 -3.033 -0.336
H 0.295 -2.307 -2.294
C 1.530 -0.194 0.889
H 2.335 -0.248 0.157
H -0.389 3.643 -1.081
C -0.560 -1.911 -1.741
H 2.770 -1.618 2.022
C -0.500 2.570 -0.928
H -1.501 3.186 0.823
C 0.488 -2.151 0.417
H -2.399 0.889 0.070
C 0.190 -0.658 0.293
H -2.310 1.305 1.748
C -0.945 -0.223 1.239
C 1.743 -1.252 2.011
C -0.238 -0.494 -1.180
O 0.851 -2.361 1.746
H 0.017 2.398 1.160
H 1.512 0.815 1.289
H 1.349 -2.374 -0.235

C1CC[C@@]23CCOCC[C@@H]2OCC[C@H]3C1, C13H22O2:

Frequencies (harmonic, cm-1): 89, 128, 146, 190, 213, 252, 255, 287, 289, 349, 358, 372, 396, 414, 440, 448, 494, 512, 544, 561, 579, 667, 710, 808, 812, 846, 852, 875, 892, 898, 927, 948, 954, 974, 988, 1022, 1028, 1047, 1059, 1070, 1077, 1086, 1097, 1118, 1135, 1148, 1175, 1179, 1195, 1202, 1214, 1243, 1255, 1277, 1297, 1299, 1305, 1306, 1332, 1338, 1351, 1360, 1369, 1382, 1385, 1386, 1393, 1395, 1403, 1406, 1407, 1419, 1428, 1472, 1481, 1484, 1496, 1500, 1502, 1504, 1512, 1515, 1515, 2975, 2991, 2992, 2995, 3018, 3026, 3030, 3031, 3033, 3037, 3038, 3041, 3064, 3065, 3075, 3081, 3088, 3090, 3093, 3100, 3101, 3104
Zero-point energy: 891.8 kJ/mol
Entropy at 298.15 K (vibrations below 60 cm^-1 counted as 60): 449.2 J/(mol K)
Rotational constants (GHz): 0.913, 0.556, 0.421

37
C13H22O2
H -0.250 1.836 -1.201
C 0.380 2.288 1.496
C 2.044 -2.242 0.022
C 0.748 -2.220 0.827
C -1.807 -0.954 -1.772
H -2.696 -0.820 -1.144
H -1.322 -2.864 -0.913
O -1.180 0.292 -2.016
C -2.005 1.484 -0.051
C 0.211 0.129 0.011
C -0.834 -1.907 -1.115
H 0.968 2.604 2.355
H 0.342 -3.230 0.919
H 2.935 -0.454 0.804
H 0.965 -1.877 1.842
H -1.168 -1.265 0.880
H -0.352 0.399 2.095
H 2.781 -2.870 0.525
C -1.753 2.835 0.603
H 1.345 -0.178 -1.791
C 0.411 0.763 1.402
H 1.942 1.128 -0.792
H 1.868 -2.695 -0.956
H -2.807 1.621 -0.780
C 2.593 -0.832 -0.163
H -1.330 3.520 -0.144
H 3.471 -0.849 -0.811
H -2.692 3.259 0.954
H 0.814 2.762 0.607
H -0.017 -2.098 -1.812
O -0.919 2.798 1.740
C -0.788 0.963 -0.822
H -2.135 -1.318 -2.744
C 1.546 0.109 -0.756
H -2.360 0.778 0.702
C -0.314 -1.315 0.194
H 1.366 0.424 1.804

C1CC[C@@]23CCOCC[C@H]2OCC[C@H]3C1, C13H22O2:

Frequencies (harmonic, cm-1): 91, 115, 146, 168, 192, 202, 259, 279, 305, 340, 346, 385, 408, 425, 451, 461, 475, 524, 555, 595, 616, 637, 690, 787, 808, 841, 856, 877, 890, 905, 922, 940, 959, 973, 983, 1018, 1032, 1048, 1061, 1078, 1092, 1097, 1102, 1130, 1149, 1163, 1174, 1182, 1205, 1208, 1226, 1248, 1264, 1278, 1295, 1302, 1310, 1317, 1329, 1337, 1355, 1358, 1369, 1386, 1386, 1390, 1394, 1398, 1401, 1409, 1414, 1423, 1437, 1474, 1481, 1492, 1496, 1498, 1501, 1507, 1509, 1515, 1525, 2963, 2975, 2989, 2994, 3006, 3020, 3027, 3030, 3032, 3035, 3037, 3049, 3066, 3072, 3078, 3082, 3084, 3086, 3087, 3091, 3101, 3102
Zero-point energy: 892.2 kJ/mol
Entropy at 298.15 K (vibrations below 60 cm^-1 counted as 60): 452.3 J/(mol K)
Rotational constants (GHz): 0.871, 0.580, 0.434

37
C13H22O2
C -2.871 0.076 0.250
C -0.629 1.856 1.579
C -2.158 -0.454 -0.987
H 3.203 0.977 -1.089
C 1.123 -2.400 -0.752
C 0.119 -0.136 0.139
H 1.416 1.986 2.249
H -0.820 1.208 -1.243
H 2.099 0.259 0.848
H -0.062 -0.060 2.274
C 0.778 2.389 1.450
C 0.428 -1.630 0.355
H 1.729 1.201 -1.995
C -2.055 -0.214 1.506
H 1.628 -1.000 -2.699
C 2.227 0.535 -1.287
O 1.307 2.034 0.190
H -2.542 0.219 2.383
H 1.249 -3.433 -0.427
C 2.405 -0.831 -1.948
O 2.421 -1.928 -1.057
C 1.460 0.627 0.032
H -2.725 -0.208 -1.886
H -3.022 1.153 0.142
H -0.497 -2.166 0.573
H -1.250 2.333 0.819
H -0.263 -0.269 -1.990
C -0.751 0.126 -1.098
H -2.110 -1.546 -0.939
H 0.514 -2.413 -1.664
H 0.810 3.476 1.500
H -2.034 -1.293 1.670
C -0.627 0.338 1.421
H -3.863 -0.370 0.341
H 1.048 -1.712 1.252
H 3.362 -0.850 -2.467
H -1.047 2.117 2.555

C1CC[C@@]23CCOCN[C@@H]2CCC[C@@H]3C1, C13H23NO:

Frequencies (harmonic, cm-1): 121, 129, 164, 177, 187, 224, 263, 275, 312, 332, 357, 382, 397, 414, 423, 468, 483, 511, 537, 555, 591, 638, 713, 734, 789, 823, 844, 858, 873, 885, 897, 930, 933, 962, 969, 998, 1019, 1023, 1034, 1038, 1070, 1088, 1105, 1112, 1118, 1135, 1156, 1169, 1182, 1187, 1206, 1222, 1229, 1261, 1267, 1281, 1296, 1301, 1313, 1324, 1333, 1346, 1359, 1369, 1372, 1378, 1382, 1388, 1392, 1399, 1402, 1406, 1417, 1425, 1481, 1492, 1493, 1495, 1500, 1502, 1508, 1509, 1517, 1520, 1527, 2962, 2997, 2999, 3008, 3016, 3018, 3021, 3025, 3028, 3038, 3046, 3053, 3061, 3067, 3071, 3076, 3078, 3079, 3089, 3094, 3102, 3115, 3550
Zero-point energy: 925.9 kJ/mol
Entropy at 298.15 K (vibrations below 60 cm^-1 counted as 60): 449.1 J/(mol K)
Rotational constants (GHz): 0.812, 0.633, 0.438

38
C13H23NO
C 1.416 -2.075 -1.779
H 0.732 3.003 1.313
H -0.118 0.892 -2.042
H 2.331 -1.777 -1.262
H 1.704 -0.682 0.706
C 0.932 2.052 0.813
H 0.375 -0.886 1.798
H -0.950 1.938 -0.158
H -3.166 1.270 0.863
H -1.972 -1.445 1.557
C -1.575 -0.633 -0.405
N 0.785 -0.918 -2.339
C 0.548 0.235 -1.471
C 0.565 -2.482 0.442
H 1.077 2.989 -1.104
H -1.482 -1.605 -0.888
C 1.666 2.294 -0.499
H 2.266 1.205 -2.271
C 1.859 1.000 -1.281
H -0.729 0.668 2.594
H 1.378 -2.991 0.972
H 2.594 0.373 -0.771
C -0.386 1.329 0.563
H -1.380 2.248 2.225
H -3.184 0.511 2.446
H -0.373 -2.886 0.823
C -2.434 -0.746 0.853
H -0.067 -1.201 -2.802
H 1.679 -2.746 -2.594
H -3.407 -1.165 0.595
O 0.588 -2.853 -0.927
H 1.556 1.468 1.497
C 0.660 -0.989 0.748
C -0.184 -0.045 -0.129
H 2.631 2.771 -0.322
C -1.247 1.242 1.820
C -2.602 0.609 1.528
H -2.086 0.031 -1.114

C1CC[C@@]23CCOCN[C@@H]2CCC[C@H]3C1, C13H23NO:

Frequencies (harmonic, cm-1): 94, 98, 149, 181, 211, 227, 260, 283, 316, 342, 374, 383, 399, 418, 436, 452, 487, 508, 531, 563, 583, 654, 697, 736, 811, 813, 849, 853, 868, 892, 900, 919, 931, 945, 981, 999, 1000, 1034, 1045, 1054, 1065, 1072, 1096, 1107, 1127, 1138, 1150, 1152, 1182, 1184, 1202, 1215, 1231, 1235, 1277, 1285, 1293, 1301, 1313, 1318, 1336, 1337, 1359, 1366, 1373, 1376, 1385, 1387, 1393, 1397, 1402, 1404, 1407, 1433, 1469, 1484, 1490, 1498, 1498, 1501, 1506, 1507, 1513, 1517, 1537, 2966, 2969, 3007, 3020, 3023, 3024, 3028, 3028, 3032, 3036, 3037, 3040, 3046, 3063, 3066, 3070, 3075, 3078, 3084, 3095, 3096, 3100, 3561
Zero-point energy: 924.9 kJ/mol
Entropy at 298.15 K (vibrations below 60 cm^-1 counted as 60): 452.2 J/(mol K)
Rotational constants (GHz): 0.908, 0.566, 0.439

38
C13H23NO
H -2.158 -1.040 -0.131
H 2.875 -0.318 0.831
C 2.028 1.043 -0.620
O -0.176 -2.214 -2.516
C 2.408 0.670 0.809
C -0.994 1.498 -0.350
H -1.765 -2.891 -1.501
C 1.210 -2.020 -2.386
H -2.635 2.609 0.494
H -1.822 -0.453 -1.740
H -0.288 2.269 -0.039
H 0.393 -1.254 1.196
H 0.824 1.694 1.813
H 1.735 -2.978 -2.292
H 1.441 0.324 2.705
H -1.896 -0.892 1.888
C 1.175 0.666 1.702
C 0.037 -0.220 1.173
H -0.300 -2.782 -0.516
C -1.178 -0.099 2.103
H 0.678 0.422 -2.178
H -3.011 0.930 0.188
H -2.780 1.253 2.608
C -0.887 -2.281 -1.287
H 2.516 -1.249 -1.056
H -1.262 1.720 -1.387
N 1.519 -1.250 -1.213
H 3.149 1.372 1.194
C 0.956 0.101 -1.164
H -1.233 2.038 2.399
H 1.673 2.073 -0.646
C -1.878 1.255 1.994
H -0.848 -0.261 3.133
C -1.356 -0.899 -0.856
H 2.899 0.998 -1.279
H 1.508 -1.541 -3.327
C -0.330 0.109 -0.294
C -2.226 1.599 0.548

C1CC[C@@]23CCOCN[C@H]2CCC[C@H]3C1, C13H23NO:

Frequencies (harmonic, cm-1): 105, 108, 161, 177, 190, 244, 272, 293, 307, 334, 342, 378, 396, 401, 428, 449, 480, 510, 547, 560, 598, 654, 666, 712, 801, 818, 841, 856, 864, 898, 909, 922, 937, 958, 981, 995, 1002, 1022, 1035, 1058, 1069, 1078, 1101, 1110, 1120, 1140, 1147, 1161, 1186, 1196, 1201, 1215, 1221, 1244, 1267, 1292, 1305, 1306, 1310, 1324, 1332, 1345, 1359, 1362, 1371, 1381, 1383, 1387, 1392, 1397, 1398, 1408, 1409, 1431, 1472, 1484, 1494, 1497, 1500, 1504, 1506, 1508, 1513, 1517, 1521, 2992, 3003, 3013, 3016, 3019, 3023, 3027, 3028, 3032, 3033, 3036, 3038, 3064, 3068, 3070, 3075, 3078, 3081, 3084, 3088, 3089, 3096, 3592
Zero-point energy: 925.4 kJ/mol
Entropy at 298.15 K (vibrations below 60 cm^-1 counted as 60): 451.6 J/(mol K)
Rotational constants (GHz): 0.901, 0.555, 0.423

38
C13H23NO
H 0.043 -2.126 0.429
C -2.396 0.063 0.096
C 0.433 0.988 -0.993
C 1.531 -0.804 -2.407
H -0.555 2.986 2.880
O 0.511 1.222 3.087
H -0.789 2.352 0.770
C -1.209 -1.679 -1.226
C 0.075 -1.442 -0.429
H -2.495 -2.051 0.453
H -3.352 -1.540 -0.992
C -2.449 -1.371 -0.404
H 0.596 1.992 -0.594
N -1.180 1.695 1.426
H 1.280 -0.856 1.801
C 0.180 -0.008 0.155
H 2.451 1.174 2.574
H 0.710 -0.864 -3.125
H 1.468 2.171 1.507
H -3.254 0.296 0.726
H -1.218 -2.718 -1.564
H 1.698 1.329 -2.698
H 2.439 -1.063 -2.953
H 2.193 -1.839 -0.644
C 1.302 -1.801 -1.274
H -1.219 -1.061 -2.127
C 1.357 0.018 1.149
H -2.437 0.755 -0.750
C -1.137 0.328 0.914
C 1.631 0.620 -1.871
H 1.169 -2.806 -1.681
H -1.168 -0.332 1.788
H -0.456 1.050 -1.626
H 2.556 0.728 -1.301
H -1.408 1.547 3.485
H 2.298 -0.084 0.607
C -0.689 1.908 2.750
C 1.489 1.228 2.065